Enthalpies of isomers, computed (gas phase, 298.15 K, machine-learned potential, ±0.3 kcal/mol):

**C12H15FO**

isomer: ΔH relative to the lowest isomer listed (kcal/mol)
CO[C@@H]1CC[C@H](c2ccc(F)cc2)C1: 0.0
CO[C@@H]1CC[C@@H](c2ccc(F)cc2)C1: 0.9

**C13H14O3**

O=C(O)C/C=C(\Oc1ccccc1)C1CC1: 0.0
O=C(O)C/C=C(/Oc1ccccc1)C1CC1: 1.7

**C10H21N3O2S2**

CN[C@@H]1C[C@@H]2C[C@H](S)CC[C@H](S(N)(=O)=O)[C@H]2N1: 0.0
CN[C@@H]1C[C@@H]2C[C@@H](S)CC[C@H](S(N)(=O)=O)[C@H]2N1: 1.5
CN[C@@H]1C[C@@H]2C[C@H](S)CC[C@H](S(N)(=O)=O)[C@@H]2N1: 2.7
CN[C@@H]1C[C@@H]2C[C@@H](S)CC[C@@H](S(N)(=O)=O)[C@H]2N1: 3.1